## Enthalpies of isomers of C16H23N3OS, computed (isolated molecules, 298.15 K, from a machine-learned potential, ±4 kJ/mol)

{"isomer": "CC(=O)[C@@H]1c2nccnc2CC[C@H]1CS[C@@H]1CCCCN1", "relative_enthalpy_kj_per_mol": 0}
{"isomer": "CC[C@@H](C)OCSc1cccc(CCCc2ncn[nH]2)c1", "relative_enthalpy_kj_per_mol": 37}
{"isomer": "CS[C@@H]1[C@H]2CCC[C@@H]2N[C@H]1[C@@H](C)c1ncnc2c1CCO2", "relative_enthalpy_kj_per_mol": 45}